Computed tautomeric equilibria (gas phase, 298.15 K, from a machine-learned potential, ±0.5 kcal/mol)

tautomer A: tautomer B | ΔH (A to B) (kcal/mol) | ΔG (A to B) (kcal/mol)
- NC(O)=C1CCCC(C2CC2)C1: NC(=O)C1CCCC(C2CC2)C1 | -24.0 | -24.7
- N=C(O)C1CCCC(C2CC2)C1: NC(=O)C1CCCC(C2CC2)C1 | -11.4 | -12.4